# Conformers, calculated (gas phase, atoms numbered as in the SMILES, hydrogens last, ±0.1 kcal/mol)

## N#CC/C=C/C=C/C=C\CO

conformer: shape | ΔE (kcal/mol)
1: C2-C3-C4-C5 0°; C4-C5-C6-C7 -180°; C6-C7-C8-C9 180°; C8-C9-C10-O11 121°; C9-C10-O11-H22 -56° | 0.00
2: C2-C3-C4-C5 -122°; C4-C5-C6-C7 -179°; C6-C7-C8-C9 -180°; C8-C9-C10-O11 120°; C9-C10-O11-H22 -55° | 0.81
3: C2-C3-C4-C5 -1°; C4-C5-C6-C7 180°; C6-C7-C8-C9 -179°; C8-C9-C10-O11 -136°; C9-C10-O11-H22 -175° | 0.95
4: C2-C3-C4-C5 1°; C4-C5-C6-C7 -179°; C6-C7-C8-C9 -178°; C8-C9-C10-O11 -58°; C9-C10-O11-H22 -48° | 1.04
5: C2-C3-C4-C5 -124°; C4-C5-C6-C7 179°; C6-C7-C8-C9 -179°; C8-C9-C10-O11 -58°; C9-C10-O11-H22 -48° | 1.52

## N#CC/C=C/C=C\C=C\CO

1: C2-C3-C4-C5 0°; C4-C5-C6-C7 180°; C6-C7-C8-C9 180°; C8-C9-C10-O11 -121°; C9-C10-O11-H22 58° | 0.00
2: C2-C3-C4-C5 0°; C4-C5-C6-C7 -180°; C6-C7-C8-C9 -180°; C8-C9-C10-O11 0°; C9-C10-O11-H22 180° | 0.91
3: C2-C3-C4-C5 123°; C4-C5-C6-C7 -180°; C6-C7-C8-C9 -180°; C8-C9-C10-O11 121°; C9-C10-O11-H22 -57° | 1.15
4: C2-C3-C4-C5 -124°; C4-C5-C6-C7 180°; C6-C7-C8-C9 180°; C8-C9-C10-O11 0°; C9-C10-O11-H22 179° | 1.37
5: C2-C3-C4-C5 1°; C4-C5-C6-C7 -179°; C6-C7-C8-C9 -180°; C8-C9-C10-O11 117°; C9-C10-O11-H22 63° | 1.54

## Fc1ccc(COC(=S)CBr)cc1

1: C4-C5-C6-O7 53°; C5-C6-O7-C8 78°; C6-O7-C8-S9 8°; O7-C8-C10-Br11 73° | 0.00
2: C4-C5-C6-O7 -58°; C5-C6-O7-C8 176°; C6-O7-C8-S9 5°; O7-C8-C10-Br11 73° | 0.22
3: C4-C5-C6-O7 -85°; C5-C6-O7-C8 179°; C6-O7-C8-S9 3°; O7-C8-C10-Br11 72° | 0.28
4: C4-C5-C6-O7 121°; C5-C6-O7-C8 -84°; C6-O7-C8-S9 0°; O7-C8-C10-Br11 69° | 0.50
5: C4-C5-C6-O7 -147°; C5-C6-O7-C8 71°; C6-O7-C8-S9 -167°; O7-C8-C10-Br11 72° | 6.54

## C[C@@H]1CCC[C@@H]1[C@@H]([N+](=O)[O-])S(N)(=O)=O

1: C5-C6-C7-N8 54°; C6-C7-N8-O9 69°; C6-C7-S11-N12 -45°; C7-S11-N12-H27 136° | 0.00
2: C5-C6-C7-N8 54°; C6-C7-N8-O9 67°; C6-C7-S11-N12 -156°; C7-S11-N12-H27 106° | 0.00
3: C5-C6-C7-N8 51°; C6-C7-N8-O9 61°; C6-C7-S11-N12 87°; C7-S11-N12-H27 -120° | 2.52
4: C5-C6-C7-N8 -48°; C6-C7-N8-O9 76°; C6-C7-S11-N12 -168°; C7-S11-N12-H27 109° | 2.56
5: C5-C6-C7-N8 -17°; C6-C7-N8-O9 83°; C6-C7-S11-N12 -52°; C7-S11-N12-H27 -91° | 2.70

## C[C@@H]1CCC[C@@H]1[C@H]([N+](=O)[O-])S(N)(=O)=O

1: C5-C6-C7-N8 -178°; C6-C7-N8-O9 114°; C6-C7-S11-N12 157°; C7-S11-N12-H27 120° | 0.00
2: C5-C6-C7-N8 -178°; C6-C7-N8-O9 111°; C6-C7-S11-N12 43°; C7-S11-N12-H27 94° | 0.04
3: C5-C6-C7-N8 -176°; C6-C7-N8-O9 121°; C6-C7-S11-N12 -86°; C7-S11-N12-H27 118° | 1.95

## C[C@@H]1CCC[C@H]1[C@H]([N+](=O)[O-])S(N)(=O)=O

1: C5-C6-C7-N8 -50°; C6-C7-N8-O9 -70°; C6-C7-S11-N12 48°; C7-S11-N12-H27 90° | 0.00
2: C5-C6-C7-N8 -57°; C6-C7-N8-O9 114°; C6-C7-S11-N12 158°; C7-S11-N12-H27 -108° | 0.21
3: C5-C6-C7-N8 54°; C6-C7-N8-O9 -94°; C6-C7-S11-N12 170°; C7-S11-N12-H27 126° | 0.38
4: C5-C6-C7-N8 50°; C6-C7-N8-O9 -90°; C6-C7-S11-N12 57°; C7-S11-N12-H27 92° | 0.40
5: C5-C6-C7-N8 48°; C6-C7-N8-O9 -99°; C6-C7-S11-N12 171°; C7-S11-N12-H27 127° | 0.43